Calculated proton affinities (gas phase, 298.15 K, from a machine-learned potential, ±0.5 kcal/mol)

CC(=O)Nc1ccc(C(=O)N=[N+]=[N-])cc1

ion formed: atom, proton affinity (kcal/mol)
CC(=[OH+])Nc1ccc(C(=O)N=[N+]=[N-])cc1: O, 207.1
CC(=O)Nc1ccc(C(=[OH+])N=[N+]=[N-])cc1: O, 206.3

CC(C)c1ccc2cccc(S)c2c1

CC(C)c1ccc2cccc([SH2+])c2c1: S, 195.3

C=CCOC=CC#CC

C=CC[OH+]C=CC#CC: O, 195.4

O=NC(CCCl)C(=O)O

O=NC(CCCl)C(O)=[OH+]: O, 191.5
O=NC(CCCl)C(=O)[OH2+]: O, 170.1

O=C1CC(O)CN1C1CC1

OC1CC(=[OH+])N(C2CC2)C1: O, 219.5
O=C1CC([OH2+])CN1C1CC1: O, 184.1

CCCNC(=O)CF

CCCNC(=[OH+])CF: O, 207.3

Oc1cc(C2CC2)ccn1

Oc1cc(C2CC2)cc[nH+]1: N, 225.1
[OH2+]c1cc(C2CC2)ccn1: O, 180.4